## Bond dissociation enthalpy by substituent (calculated, isolated molecules, 298.15 K, ±0.5 kcal/mol)

| substituent | molecule | product | bond dissociation enthalpy (kcal/mol) |
| --- | --- | --- | --- |
| tert-butyl | CC(C)(C)CC(C=O)CN | CC(C)(C)C[CH]CN + [CH]=O | 82.1 |
| H | CC(C=O)CN | C[CH]CN + [CH]=O | 83.6 |
| cyclopropyl | NCC(C=O)CC1CC1 | NC[CH]CC1CC1 + [CH]=O | 83.6 |
| carboxymethyl | NCC(C=O)CCC(=O)O | NC[CH]CCC(=O)O + [CH]=O | 83.8 |
| 2-thienyl | NCC(C=O)Cc1cccs1 | NC[CH]Cc1cccs1 + [CH]=O | 84.0 |

| substituent | molecule | product | bond dissociation enthalpy (kcal/mol) |
| --- | --- | --- | --- |
| dihydroxyboryl | OB(O)COCc1ccc(C(F)(F)F)cc1 | [CH2]B(O)O + [O]Cc1ccc(C(F)(F)F)cc1 | 81.5 |
| H | COCc1ccc(C(F)(F)F)cc1 | [CH3] + [O]Cc1ccc(C(F)(F)F)cc1 | 83.9 |
| methyl | CCOCc1ccc(C(F)(F)F)cc1 | [CH2]C + [O]Cc1ccc(C(F)(F)F)cc1 | 86.1 |
| cyanomethyl | N#CCCOCc1ccc(C(F)(F)F)cc1 | [CH2]CC#N + [O]Cc1ccc(C(F)(F)F)cc1 | 87.2 |
| tert-butyl | CC(C)(C)COCc1ccc(C(F)(F)F)cc1 | [CH2]C(C)(C)C + [O]Cc1ccc(C(F)(F)F)cc1 | 87.8 |